Computed conformers (gas phase, atoms numbered as in the SMILES, hydrogens last, ±0.004 eV)

O=C(NCCO)OCCO:

| conformer | shape | relative energy (eV) |
| --- | --- | --- |
| 1 | O1-C2-N3-C4 -7°; C2-N3-C4-C5 84°; N3-C4-C5-O6 61°; C4-C5-O6-H16 -70°; O1-C2-O7-C8 -7°; hydrogen bond O10-H···O1 1.88 Å | 0.000 |
| 2 | O1-C2-N3-C4 -161°; C2-N3-C4-C5 86°; N3-C4-C5-O6 -63°; C4-C5-O6-H16 170°; O1-C2-O7-C8 11°; hydrogen bond O10-H···O6 1.98 Å | 0.019 |
| 3 | O1-C2-N3-C4 -10°; C2-N3-C4-C5 70°; N3-C4-C5-O6 -84°; C4-C5-O6-H16 44°; O1-C2-O7-C8 0°; hydrogen bond O6-H···O1 1.88 Å | 0.055 |
| 4 | O1-C2-N3-C4 178°; C2-N3-C4-C5 83°; N3-C4-C5-O6 60°; C4-C5-O6-H16 -66°; O1-C2-O7-C8 5°; hydrogen bond O10-H···O1 1.88 Å | 0.059 |
| 5 | O1-C2-N3-C4 -8°; C2-N3-C4-C5 67°; N3-C4-C5-O6 -85°; C4-C5-O6-H16 46°; O1-C2-O7-C8 -5°; hydrogen bond O6-H···O1 1.88 Å | 0.079 |

CCO[C@@H]1C[C@@H](F)CC[C@H]1[C@@H](C)[C@@H]1C[C@H]2CCC[C@H]2C1:

| conformer | shape | relative energy (eV) |
| --- | --- | --- |
| 1 | C1-C2-O3-C4 -171°; C2-O3-C4-C5 -74°; C9-C10-C11-C12 60°; C10-C11-C13-C14 167°; O3 on C4 axial; F7 on C6 equatorial; C11 on C10 axial | 0.000 |
| 2 | C1-C2-O3-C4 -84°; C2-O3-C4-C5 -87°; C9-C10-C11-C12 151°; C10-C11-C13-C14 177°; O3 on C4 axial; F7 on C6 equatorial; C11 on C10 axial | 0.037 |
| 3 | C1-C2-O3-C4 -173°; C2-O3-C4-C5 -75°; C9-C10-C11-C12 -173°; C10-C11-C13-C14 -66°; O3 on C4 axial; F7 on C6 equatorial; C11 on C10 axial | 0.065 |
| 4 | C1-C2-O3-C4 -174°; C2-O3-C4-C5 -71°; C9-C10-C11-C12 -50°; C10-C11-C13-C14 -68° | 0.120 |
| 5 | C1-C2-O3-C4 -179°; C2-O3-C4-C5 -159°; C9-C10-C11-C12 74°; C10-C11-C13-C14 -175° | 0.122 |